# Tautomers, calculated (isolated molecules, 298.15 K, ±1.7 kJ/mol)

| tautomer A | tautomer B | ΔH (A to B) (kJ/mol) | ΔG (A to B) (kJ/mol) | B at equilibrium (%) |
| --- | --- | --- | --- | --- |
| COc1cnc(CO)[nH]1 | COc1c[nH]c(CO)n1 | -9.6 | -10.2 | 98 |